Bonds broken and formed (calculated, isolated molecules, 298.15 K, bond dissociation enthalpies in kJ/mol, ±2 kJ/mol)

CC#CC1=CC(CO)C1 + methane (C) -> CC#CC + OCC1C=CC1
Broken: C-C in CC#CC1=CC(CO)C1 588.6, C-H in methane (C) 438.0
Formed: C-C in CC#CC 523.6, C-H in OCC1C=CC1 465.7
ΔH = 1026.6 - 989.3 = 37.3 kJ/mol

CC#CC1=CC(c2ccccc2)C1 + methane (C) -> CC1=CC(c2ccccc2)C1 + propyne (C#CC)
Broken: C-C in CC#CC1=CC(c2ccccc2)C1 590.4, C-H in methane (C) 438.0
Formed: C-C in CC1=CC(c2ccccc2)C1 438.3, C-H in propyne (C#CC) 558.1
ΔH = 1028.4 - 996.4 = 32.0 kJ/mol

CC#CC1=CCC1 + methane (C) -> CC1=CCC1 + propyne (C#CC)
Broken: C-C in CC#CC1=CCC1 589.3, C-H in methane (C) 438.0
Formed: C-C in CC1=CCC1 437.0, C-H in propyne (C#CC) 558.1
ΔH = 1027.3 - 995.1 = 32.2 kJ/mol

CC(=O)C1=CCC1 + bromine (BrBr) -> BrC1=CCC1 + CC(=O)Br
Broken: C-C in CC(=O)C1=CCC1 412.1, Br-Br in bromine (BrBr) 192.5
Formed: C-Br in BrC1=CCC1 351.1, C-Br in CC(=O)Br 290.0
ΔH = 604.6 - 641.1 = -36.5 kJ/mol

CC(=O)C1C=C(C2CC2)C1 + ammonia (N) -> acetamide (CC(N)=O) + C1=C(C2CC2)CC1
Broken: C-C in CC(=O)C1C=C(C2CC2)C1 308.0, N-H in ammonia (N) 448.6
Formed: C-N in acetamide (CC(N)=O) 410.2, C-H in C1=C(C2CC2)CC1 375.8
ΔH = 756.6 - 786.0 = -29.4 kJ/mol

CC(=O)NC1=CC(CCO)C1 + hydrogen chloride (Cl) -> chloromethane (CCl) + O=CNC1=CC(CCO)C1
Broken: C-C in CC(=O)NC1=CC(CCO)C1 369.7, Cl-H in hydrogen chloride (Cl) 431.1
Formed: C-Cl in chloromethane (CCl) 349.7, C-H in O=CNC1=CC(CCO)C1 394.8
ΔH = 800.8 - 744.5 = 56.3 kJ/mol